Computed proton affinities (isolated molecules, 298.15 K, machine-learned potential, ±0.5 kcal/mol):

C=CC(C(C)=O)S(C)=O

ion formed	atom	proton affinity (kcal/mol)
C=CC(C(C)=O)S(C)=[OH+]	O	215.3

ClN1C=CC=CC1

ion formed	atom	proton affinity (kcal/mol)
Cl[NH+]1C=CC=CC1	N	206.8

CN(C)C(C=O)CO

ion formed	atom	proton affinity (kcal/mol)
C[NH+](C)C(C=O)CO	N	228.3

Fc1cc(Cl)ccn1

ion formed	atom	proton affinity (kcal/mol)
Fc1cc(Cl)cc[nH+]1	N	208.5

C=CCC(CF)=NO

ion formed	atom	proton affinity (kcal/mol)
C=CCC(CF)=[NH+]O	N	207.4
C=CCC(CF)=N[OH2+]	O	182.8

NC(=O)CNCCO

ion formed	atom	proton affinity (kcal/mol)
NC(=O)C[NH2+]CCO	N	229.4
NC(=[OH+])CNCCO	O	222.5

CC#CNC(N)=O

ion formed	atom	proton affinity (kcal/mol)
CC#CNC(N)=[OH+]	O	209.6

C#CC(N)(O)CS(C)=O

ion formed	atom	proton affinity (kcal/mol)
C#CC([NH3+])(O)CS(C)=O	N	222.9
C#CC(N)(O)CS(C)=[OH+]	O	220.7

CC1CCCCC1S

ion formed	atom	proton affinity (kcal/mol)
CC1CCCCC1[SH2+]	S	196.4

COCSCS(C)(=O)=O

ion formed	atom	proton affinity (kcal/mol)
C[OH+]CSCS(C)(=O)=O	O	209.9
COC[SH+]CS(C)(=O)=O	S	193.3

CP(C)C(O)S

ion formed	atom	proton affinity (kcal/mol)
C[PH+](C)C(O)S	P	223.2
CP(C)C(O)[SH2+]	S	190.4
CP(C)C([OH2+])S	O	189.5